**Conformers, calculated (isolated molecules, atoms numbered as in the SMILES, hydrogens last, from a machine-learned potential, ±0.4 kJ/mol)**

CN(c1cnc2ccccc2c1)[C@@H]1CCC[C@H]2CCCCC[C@H]21

conformer	shape	relative energy (kJ/mol)
1	C1-N2-C3-C4 171°; C1-N2-C13-C14 50°	0.00
2	C1-N2-C3-C4 -167°; C1-N2-C13-C14 76°	3.78
3	C1-N2-C3-C4 28°; C1-N2-C13-C14 70°	5.86
4	C1-N2-C3-C4 81°; C1-N2-C13-C14 -180°; N2 on C13 axial; C18 on C17 equatorial; C22 on C23 axial	12.86

C=C/C=C/N[C@@H](O)C=C

conformer	shape	relative energy (kJ/mol)
1	C1-C2-C3-C4 -179°; C3-C4-N5-C6 17°; C4-N5-C6-O7 65°; N5-C6-O7-H17 -53°; N5-C6-C8-C9 -122°	0.00
2	C1-C2-C3-C4 -180°; C3-C4-N5-C6 16°; C4-N5-C6-O7 66°; N5-C6-O7-H17 -56°; N5-C6-C8-C9 24°	1.77
3	C1-C2-C3-C4 179°; C3-C4-N5-C6 -145°; C4-N5-C6-O7 71°; N5-C6-O7-H17 -54°; N5-C6-C8-C9 -126°	2.76
4	C1-C2-C3-C4 178°; C3-C4-N5-C6 -145°; C4-N5-C6-O7 74°; N5-C6-O7-H17 -57°; N5-C6-C8-C9 20°	3.76
5	C1-C2-C3-C4 -180°; C3-C4-N5-C6 21°; C4-N5-C6-O7 154°; N5-C6-O7-H17 83°; N5-C6-C8-C9 -7°	7.26

C=C/C=C\N[C@@H](O)C=C

conformer	shape	relative energy (kJ/mol)
1	C1-C2-C3-C4 -177°; C3-C4-N5-C6 -146°; C4-N5-C6-O7 71°; N5-C6-O7-H17 -53°; N5-C6-C8-C9 -125°	0.00
2	C1-C2-C3-C4 178°; C3-C4-N5-C6 152°; C4-N5-C6-O7 152°; N5-C6-O7-H17 -50°; N5-C6-C8-C9 16°	3.08
3	C1-C2-C3-C4 -178°; C3-C4-N5-C6 158°; C4-N5-C6-O7 69°; N5-C6-O7-H17 49°; N5-C6-C8-C9 120°	5.63
4	C1-C2-C3-C4 -179°; C3-C4-N5-C6 154°; C4-N5-C6-O7 63°; N5-C6-O7-H17 63°; N5-C6-C8-C9 -15°	7.77
5	C1-C2-C3-C4 -179°; C3-C4-N5-C6 -163°; C4-N5-C6-O7 -64°; N5-C6-O7-H17 -51°; N5-C6-C8-C9 15°	7.95

CC(C)/C=C/CC1CC1

conformer	shape	relative energy (kJ/mol)
1	C1-C2-C4-C5 117°; C4-C5-C6-C7 118°; C5-C6-C7-C8 83°	0.00
2	C1-C2-C4-C5 119°; C4-C5-C6-C7 -4°; C5-C6-C7-C8 154°	0.77
3	C1-C2-C4-C5 118°; C4-C5-C6-C7 118°; C5-C6-C7-C8 -154°	1.05
4	C1-C2-C4-C5 3°; C4-C5-C6-C7 -117°; C5-C6-C7-C8 -82°	1.25
5	C1-C2-C4-C5 -3°; C4-C5-C6-C7 116°; C5-C6-C7-C8 -83°	2.33

CC(C)/C=C\CC1CC1

conformer	shape	relative energy (kJ/mol)
1	C1-C2-C4-C5 -117°; C4-C5-C6-C7 106°; C5-C6-C7-C8 -85°	0.00
2	C1-C2-C4-C5 -118°; C4-C5-C6-C7 119°; C5-C6-C7-C8 152°	0.09
3	C1-C2-C4-C5 -121°; C4-C5-C6-C7 -115°; C5-C6-C7-C8 84°	0.16
4	C1-C2-C4-C5 115°; C4-C5-C6-C7 107°; C5-C6-C7-C8 -85°	0.17

CN1N[C@@H]2C[C@@](O)(F)NCCC[C@@H]2[C@@]1(O)C#N

conformer	shape	relative energy (kJ/mol)
1	C5-C6-O7-H25 52°; C13-C14-O15-H34 -166°	0.00
2	C5-C6-O7-H25 176°; C13-C14-O15-H34 -165°	0.36
3	C5-C6-O7-H25 -46°; C13-C14-O15-H34 -61°	11.83